Reaction enthalpies from bond strengths, computed (isolated molecules, 298.15 K, bond dissociation enthalpies in kcal/mol, machine-learned potential, ±0.4 kcal/mol)

CN=C(CBr)OC + hydrogen, [H][H] → CN=CCBr + methanol, CO: ΔH -3.7 kcal/mol
  broken: C-O in CN=C(CBr)OC 95.9, H-H in hydrogen, [H][H] 104.1
  formed: C-H in CN=CCBr 99.0, O-H in methanol, CO 104.7